Enthalpies of homolysis, computed (isolated molecules, 298.15 K, some bonds left out, machine-learned potential, ±0.02 eV)

**NNc1nc(CO)ns1**

bond  radicals formed          enthalpy of homolysis (eV)
N-N   [NH2] + [NH]c1nc(CO)ns1  2.532
N-H   N[N]c1nc(CO)ns1 + [H]    3.273
C-H   NNc1nc([CH]O)ns1 + [H]   3.566
N-H   [NH]Nc1nc(CO)ns1 + [H]   3.596
C-O   [CH2]c1nsc(NN)n1 + [OH]  3.675
C-N   [NH]N + OCc1n[c]sn1      3.918
C-C   NNc1n[c]ns1 + [CH2]O     4.460
O-H   NNc1nc(C[O])ns1 + [H]    4.713

**NCc1cc(Cc2ccccc2)[nH]n1**

bond  radicals formed                     enthalpy of homolysis (eV)
C-N   [NH2] + [CH2]c1cc(Cc2ccccc2)[nH]n1  3.259
C-H   N[CH]c1cc(Cc2ccccc2)[nH]n1 + [H]    3.519
C-H   NCc1cc([CH]c2ccccc2)[nH]n1 + [H]    3.558
C-C   [CH2]c1cc(CN)n[nH]1 + [c]1ccccc1    3.933
C-C   NCc1c[c][nH]n1 + [CH2]c1ccccc1      4.256
N-H   [NH]Cc1cc(Cc2ccccc2)[nH]n1 + [H]    4.349
C-C   [CH2]N + [c]1cc(Cc2ccccc2)[nH]n1    4.367
N-H   NCC1=N[N]C(Cc2ccccc2)=C1 + [H]      4.473
C-H   NCc1cc(Cc2c[c]ccc2)[nH]n1 + [H]     4.886
C-H   NCc1cc(Cc2[c]cccc2)[nH]n1 + [H]     4.892
C-H   NCc1cc(Cc2cc[c]cc2)[nH]n1 + [H]     4.901
C-H   NCc1[c]c(Cc2ccccc2)[nH]n1 + [H]     5.203

**N#CC(N)C(=O)OCF**

bond  radicals formed           enthalpy of homolysis (eV)
C-C   N#C[CH]N + O=[C]OCF       3.115
C-H   N#C[C](N)C(=O)OCF + [H]   3.142
C-N   N#C[CH]C(=O)OCF + [NH2]   3.233
C-C   [C]#N + N[CH]C(=O)OCF     4.035
C-O   N#CC(N)[C]=O + [O]CF      4.089
C-H   N#CC(N)C(=O)O[CH]F + [H]  4.428
N-H   N#CC([NH])C(=O)OCF + [H]  4.499
C-F   [CH2]OC(=O)C(N)C#N + [F]  4.964